# Calculated bond strengths (gas phase, 298.15 K, machine-learned potential, ±0.03 eV)

## COC(=O)CC(C)C1CCC(O)CSC1

bond	radicals formed	bond dissociation enthalpy (eV)
C-C	[CH2]C(=O)OC + C[CH]C1CCC(O)CSC1	3.621
C-C	C[CH]CC(=O)OC + OC1CC[CH]CSC1	3.650
C-C	COC(=O)C[CH]C1CCC(O)CSC1 + methyl radical ([CH3])	3.803
C-O	methyl radical ([CH3]) + CC(CC([O])=O)C1CCC(O)CSC1	3.803
C-H	COC(=O)CC(C)C1CCC(O)[CH]SC1 + hydrogen atom ([H])	3.992
C-H	COC(=O)CC(C)C1[CH]SCC(O)CC1 + hydrogen atom ([H])	3.994
C-H	COC(=O)CC(C)C1CC[C](O)CSC1 + hydrogen atom ([H])	4.024
C-H	COC(=O)[CH]C(C)C1CCC(O)CSC1 + hydrogen atom ([H])	4.055
C-C	CO[C]=O + [CH2]C(C)C1CCC(O)CSC1	4.064
C-O	COC(=O)CC(C)C1CC[CH]CSC1 + hydroxyl radical ([OH])	4.075
C-H	COC(=O)CC(C)[C]1CCC(O)CSC1 + hydrogen atom ([H])	4.102
C-H	COC(=O)CC(C)C1[CH]CC(O)CSC1 + hydrogen atom ([H])	4.210
C-H	COC(=O)C[C](C)C1CCC(O)CSC1 + hydrogen atom ([H])	4.219
C-H	COC(=O)CC(C)C1C[CH]C(O)CSC1 + hydrogen atom ([H])	4.234
C-H	[CH2]OC(=O)CC(C)C1CCC(O)CSC1 + hydrogen atom ([H])	4.303
C-O	methoxy radical (C[O]) + CC(C[C]=O)C1CCC(O)CSC1	4.338
C-H	[CH2]C(CC(=O)OC)C1CCC(O)CSC1 + hydrogen atom ([H])	4.416
O-H	COC(=O)CC(C)C1CCC([O])CSC1 + hydrogen atom ([H])	4.600

## CC(=O)OC(C)S

bond	radicals formed	bond dissociation enthalpy (eV)
C-S	C[CH]OC(C)=O + sulfanyl radical ([SH])	3.216
C-O	CC([O])=O + C[CH]S	3.681
S-H	CC(=O)OC(C)[S] + hydrogen atom ([H])	3.836
C-C	CC(=O)O[CH]S + methyl radical ([CH3])	3.852
C-C	methyl radical ([CH3]) + CC(S)O[C]=O	4.113
C-H	C[C](S)OC(C)=O + hydrogen atom ([H])	4.173
C-O	acetyl radical (C[C]=O) + CC([O])S	4.251
C-H	[CH2]C(=O)OC(C)S + hydrogen atom ([H])	4.271
C-H	[CH2]C(S)OC(C)=O + hydrogen atom ([H])	4.446

## O=C(C=Cc1cccs1)OCC(F)F

bond	radicals formed	bond dissociation enthalpy (eV)
C-O	[O]C(=O)C=Cc1cccs1 + [CH2]C(F)F	3.869
C-C	[CH2]OC(=O)C=Cc1cccs1 + F[CH]F	4.006
C-H	O=C(C=Cc1cccs1)O[CH]C(F)F + hydrogen atom ([H])	4.303
C-O	O=[C]C=Cc1cccs1 + [O]CC(F)F	4.327
C-H	O=C(C=Cc1cccs1)OC[C](F)F + hydrogen atom ([H])	4.459
C-C	O=[C]OCC(F)F + [CH]=Cc1cccs1	4.745
C-H	O=C(C=[C]c1cccs1)OCC(F)F + hydrogen atom ([H])	4.784
C-H	O=C([C]=Cc1cccs1)OCC(F)F + hydrogen atom ([H])	4.930
C-H	O=C(C=Cc1c[c]cs1)OCC(F)F + hydrogen atom ([H])	5.029
C-H	O=C(C=Cc1[c]ccs1)OCC(F)F + hydrogen atom ([H])	5.032
C-H	O=C(C=Cc1cc[c]s1)OCC(F)F + hydrogen atom ([H])	5.103
C-F	O=C(C=Cc1cccs1)OC[CH]F + fluorine atom ([F])	5.185
C-C	[CH]=CC(=O)OCC(F)F + [c]1cccs1	5.447